Computed bond dissociation enthalpies (gas phase, 298.15 K, ±0.5 kcal/mol)

CC1(C(N)=O)CCSC1

bond  radicals formed             bond dissociation enthalpy (kcal/mol)
N-H   CC1(C([NH])=O)CCSC1 + [H]   111.9
C-H   [CH2]C1(C(N)=O)CCSC1 + [H]  102.1
C-N   CC1([C]=O)CCSC1 + [NH2]     99.1
C-H   CC1(C(N)=O)[CH]CSC1 + [H]   98.4
C-H   CC1(C(N)=O)C[CH]SC1 + [H]   92.4
C-H   CC1(C(N)=O)[CH]SCC1 + [H]   90.1
C-C   C[C]1CCSC1 + N[C]=O         84.7
C-C   [CH3] + NC(=O)[C]1CCSC1     83.0

CC1(C)CCOC1CO

bond  radicals formed          bond dissociation enthalpy (kcal/mol)
O-H   CC1(C)CCOC1C[O] + [H]    106.1
C-H   [CH2]C1(C)CCOC1CO + [H]  101.5
C-H   CC1(C)[CH]COC1CO + [H]   98.7
C-O   [CH2]C1OCCC1(C)C + [OH]  95.1
C-H   CC1(C)CCOC1[CH]O + [H]   93.9
C-H   CC1(C)C[CH]OC1CO + [H]   93.7
C-H   CC1(C)CCO[C]1CO + [H]    92.7
C-C   [CH3] + C[C]1CCOC1CO     85.2
C-C   CC1(C)[CH]OCC1 + [CH2]O  83.4